## Computed conformers (isolated molecules, atoms numbered as in the SMILES, hydrogens last, ±0.4 kJ/mol)

### C=C[C@H](S/C=C\c1ccc(OC)cc1)[C@@H]1CO1

conformer	shape	ΔE (kJ/mol)
1	C1-C2-C3-S4 -113°; C2-C3-S4-C5 -177°; C3-S4-C5-C6 164°; C5-C6-C7-C8 -155°; C9-C10-O11-C12 180°	0.0
2	C1-C2-C3-S4 -115°; C2-C3-S4-C5 175°; C3-S4-C5-C6 -167°; C5-C6-C7-C8 -21°; C9-C10-O11-C12 180°	0.7
3	C1-C2-C3-S4 1°; C2-C3-S4-C5 75°; C3-S4-C5-C6 168°; C5-C6-C7-C8 -160°; C9-C10-O11-C12 1°	2.0
4	C1-C2-C3-S4 -116°; C2-C3-S4-C5 69°; C3-S4-C5-C6 161°; C5-C6-C7-C8 -155°; C9-C10-O11-C12 -179°	2.0
5	C1-C2-C3-S4 -116°; C2-C3-S4-C5 73°; C3-S4-C5-C6 159°; C5-C6-C7-C8 -157°; C9-C10-O11-C12 0°	3.0

### C=C[C@H](S/C=C/c1ccc(OC)cc1)N(C)C

conformer	shape	ΔE (kJ/mol)
1	C1-C2-C3-S4 142°; C2-C3-S4-C5 -49°; C3-S4-C5-C6 -159°; C5-C6-C7-C8 -7°; C9-C10-O11-C12 179°	0.0
2	C1-C2-C3-S4 -126°; C2-C3-S4-C5 176°; C3-S4-C5-C6 -150°; C5-C6-C7-C8 -169°; C9-C10-O11-C12 1°	4.7
3	C1-C2-C3-S4 -111°; C2-C3-S4-C5 -69°; C3-S4-C5-C6 148°; C5-C6-C7-C8 -11°; C9-C10-O11-C12 -179°	5.2
4	C1-C2-C3-S4 145°; C2-C3-S4-C5 139°; C3-S4-C5-C6 -168°; C5-C6-C7-C8 16°; C9-C10-O11-C12 179°	5.9
5	C1-C2-C3-S4 -130°; C2-C3-S4-C5 145°; C3-S4-C5-C6 153°; C5-C6-C7-C8 171°; C9-C10-O11-C12 0°	6.8

### C=C[C@H](S/C=C/c1ccccc1)C(=O)O

conformer	shape	ΔE (kJ/mol)
1	C1-C2-C3-S4 -112°; C2-C3-S4-C5 -57°; C3-S4-C5-C6 144°; C5-C6-C7-C8 -6°; C2-C3-C13-O14 38°	0.0
2	C1-C2-C3-S4 -111°; C2-C3-S4-C5 -57°; C3-S4-C5-C6 144°; C5-C6-C7-C8 -177°; C2-C3-C13-O14 38°	0.2
3	C1-C2-C3-S4 -118°; C2-C3-S4-C5 171°; C3-S4-C5-C6 -152°; C5-C6-C7-C8 -179°; C2-C3-C13-O14 -147°	3.7
4	C1-C2-C3-S4 -15°; C2-C3-S4-C5 -60°; C3-S4-C5-C6 160°; C5-C6-C7-C8 1°; C2-C3-C13-O14 35°	3.8
5	C1-C2-C3-S4 -116°; C2-C3-S4-C5 70°; C3-S4-C5-C6 142°; C5-C6-C7-C8 -17°; C2-C3-C13-O14 -121°	5.3

### C=C[C@H](S/C=C/c1ccccc1)C(N)=O

conformer	shape	ΔE (kJ/mol)
1	C1-C2-C3-S4 -110°; C2-C3-S4-C5 -64°; C3-S4-C5-C6 150°; C5-C6-C7-C8 1°; C2-C3-C13-N14 -153°	0.0
2	C1-C2-C3-S4 -122°; C2-C3-S4-C5 -179°; C3-S4-C5-C6 -164°; C5-C6-C7-C8 -8°; C2-C3-C13-N14 76°	0.7
3	C1-C2-C3-S4 -2°; C2-C3-S4-C5 171°; C3-S4-C5-C6 -150°; C5-C6-C7-C8 -2°; C2-C3-C13-N14 99°	1.0
4	C1-C2-C3-S4 -110°; C2-C3-S4-C5 -77°; C3-S4-C5-C6 -153°; C5-C6-C7-C8 171°; C2-C3-C13-N14 -168°	2.0
5	C1-C2-C3-S4 -111°; C2-C3-S4-C5 -74°; C3-S4-C5-C6 -165°; C5-C6-C7-C8 167°; C2-C3-C13-N14 -163°	2.0

### C=C[C@H](S/C=C/c1ccccc1)N(C)C

conformer	shape	ΔE (kJ/mol)
1	C1-C2-C3-S4 -22°; C2-C3-S4-C5 -54°; C3-S4-C5-C6 -154°; C5-C6-C7-C8 16°; C2-C3-N13-C14 67°	0.0
2	C1-C2-C3-S4 1°; C2-C3-S4-C5 76°; C3-S4-C5-C6 157°; C5-C6-C7-C8 166°; C2-C3-N13-C14 67°	2.4
3	C1-C2-C3-S4 -126°; C2-C3-S4-C5 176°; C3-S4-C5-C6 -153°; C5-C6-C7-C8 -168°; C2-C3-N13-C14 -75°	2.8
4	C1-C2-C3-S4 145°; C2-C3-S4-C5 141°; C3-S4-C5-C6 -175°; C5-C6-C7-C8 -161°; C2-C3-N13-C14 -163°	3.6
5	C1-C2-C3-S4 144°; C2-C3-S4-C5 134°; C3-S4-C5-C6 -156°; C5-C6-C7-C8 18°; C2-C3-N13-C14 70°	3.7

### C=C[C@H](S/C=C\c1ccccc1)N(C)C

conformer	shape	ΔE (kJ/mol)
1	C1-C2-C3-S4 -18°; C2-C3-S4-C5 143°; C3-S4-C5-C6 160°; C5-C6-C7-C8 23°; C2-C3-N13-C14 -169°	0.0
2	C1-C2-C3-S4 144°; C2-C3-S4-C5 -45°; C3-S4-C5-C6 179°; C5-C6-C7-C8 -166°; C2-C3-N13-C14 74°	0.1
3	C1-C2-C3-S4 144°; C2-C3-S4-C5 142°; C3-S4-C5-C6 172°; C5-C6-C7-C8 -4°; C2-C3-N13-C14 -162°	2.2
4	C1-C2-C3-S4 -125°; C2-C3-S4-C5 -179°; C3-S4-C5-C6 177°; C5-C6-C7-C8 18°; C2-C3-N13-C14 -73°	4.6
5	C1-C2-C3-S4 1°; C2-C3-S4-C5 80°; C3-S4-C5-C6 69°; C5-C6-C7-C8 -132°; C2-C3-N13-C14 67°	10.2